Enthalpies of homolysis (calculated, isolated molecules, 298.15 K, ±0.5 kcal/mol)

**N#CCOCC(N)=O**

bond: radicals formed; enthalpy of homolysis (kcal/mol)
- C-C: [C]#N + [CH2]OCC(N)=O; 113.1
- C-O: [CH2]C#N + NC(=O)C[O]; 73.6
- C-O: N#CC[O] + [CH2]C(N)=O; 84.2
- C-C: [CH2]OCC#N + N[C]=O; 85.0
- C-N: N#CCOC[C]=O + [NH2] (amino radical); 100.2
- C-H: N#C[CH]OCC(N)=O + [H] (hydrogen atom); 88.5
- C-H: N#CCO[CH]C(N)=O + [H] (hydrogen atom); 91.5
- N-H: N#CCOCC([NH])=O + [H] (hydrogen atom); 114.0

**C=CC(N)SC#N**

- C-C: [CH]=C (vinyl radical) + N#CS[CH]N; 93.8
- C-N: C=C[CH]SC#N + [NH2] (amino radical); 74.2
- C-S: C=C[CH]N + N#C[S]; 52.6
- C-S: C=CC(N)[S] + [C]#N; 104.1
- C-H: [CH]=CC(N)SC#N + [H] (hydrogen atom); 112.1
- C-H: C=[C]C(N)SC#N + [H] (hydrogen atom); 109.0
- C-H: C=C[C](N)SC#N + [H] (hydrogen atom); 80.1
- N-H: C=CC([NH])SC#N + [H] (hydrogen atom); 103.9

**C=CC(S)OC=CO**

- C-C: [CH]=C (vinyl radical) + OC=CO[CH]S; 96.1
- C-S: C=C[CH]OC=CO + [SH] (sulfanyl radical); 58.0
- C-O: C=C[CH]S + [O]C=CO; 35.4
- C-O: C=CC([O])S + [CH]=CO; 97.3
- C-O: [CH]=COC(S)C=C + [OH] (hydroxyl radical); 108.9
- C-H: [CH]=CC(S)OC=CO + [H] (hydrogen atom); 112.4
- C-H: C=[C]C(S)OC=CO + [H] (hydrogen atom); 110.9
- C-H: C=C[C](S)OC=CO + [H] (hydrogen atom); 82.5
- S-H: C=CC([S])OC=CO + [H] (hydrogen atom); 88.0
- C-H: C=CC(S)O[C]=CO + [H] (hydrogen atom); 111.2
- C-H: C=CC(S)OC=[C]O + [H] (hydrogen atom); 113.4
- O-H: C=CC(S)OC=C[O] + [H] (hydrogen atom); 78.2